# Effects of one substituent, calculated (gas phase, 298.15 K, from a machine-learned potential, ±0.5 kcal/mol)

## Bond dissociation enthalpy

{"substituent": "amino", "molecule": "CC(C)(C)CCCCN", "product": "[CH2]C(C)(C)C + [CH2]CCN", "bond_dissociation_enthalpy_kcal_per_mol": 88.4}
{"substituent": "hydroxy", "molecule": "CC(C)(C)CCCCO", "product": "[CH2]C(C)(C)C + [CH2]CCO", "bond_dissociation_enthalpy_kcal_per_mol": 88.8}
{"substituent": "hydroxymethyl", "molecule": "CC(C)(C)CCCCCO", "product": "[CH2]C(C)(C)C + [CH2]CCCO", "bond_dissociation_enthalpy_kcal_per_mol": 88.8}
{"substituent": "methoxy", "molecule": "COCCCCC(C)(C)C", "product": "[CH2]CCOC + [CH2]C(C)(C)C", "bond_dissociation_enthalpy_kcal_per_mol": 88.9}
{"substituent": "fluoro", "molecule": "CC(C)(C)CCCCF", "product": "[CH2]C(C)(C)C + [CH2]CCF", "bond_dissociation_enthalpy_kcal_per_mol": 88.9}

## Deprotonation enthalpy

{"substituent": "formyl", "molecule": "COCCN(C)C(=O)CC=O", "product": "COCCN(C)C(=O)[CH-]C=O", "deprotonation_enthalpy_kcal_per_mol": 344.1}
{"substituent": "trimethylsilyl", "molecule": "COCCN(C)C(=O)C[Si](C)(C)C", "product": "COCCN(C)C(=O)[CH-][Si](C)(C)C", "deprotonation_enthalpy_kcal_per_mol": 363.2}
{"substituent": "propargyl", "molecule": "C#CCCC(=O)N(C)CCOC", "product": "C#CC[CH-]C(=O)N(C)CCOC", "deprotonation_enthalpy_kcal_per_mol": 369.3}
{"substituent": "acetoxy", "molecule": "COCCN(C)C(=O)COC(C)=O", "product": "COCCN(C)C(=O)[CH-]OC(C)=O", "deprotonation_enthalpy_kcal_per_mol": 369.6}
{"substituent": "methyl", "molecule": "CCC(=O)N(C)CCOC", "product": "C[CH-]C(=O)N(C)CCOC", "deprotonation_enthalpy_kcal_per_mol": 375.6}